Electron affinities of radicals, computed (isolated molecules, 298.15 K, from a machine-learned potential, ±0.6 kcal/mol)

{"radical": "[CH2]C(=O)c1ccc2ccc(Cl)cc2n1", "anion": "[CH2-]C(=O)c1ccc2ccc(Cl)cc2n1", "electron_affinity_kcal_per_mol": 52.1}
{"radical": "[CH2]C(=O)c1ccc2ccc(Cl)nc2c1", "anion": "[CH2-]C(=O)c1ccc2ccc(Cl)nc2c1", "electron_affinity_kcal_per_mol": 54.1}
{"radical": "[CH2]C(=O)c1ccc2ccc(N)nc2c1", "anion": "[CH2-]C(=O)c1ccc2ccc(N)nc2c1", "electron_affinity_kcal_per_mol": 48.2}
{"radical": "CC(=O)c1ccc2ccc([NH])nc2c1", "anion": "CC(=O)c1ccc2ccc([NH-])nc2c1", "electron_affinity_kcal_per_mol": 60.3}
{"radical": "[CH2]C(=O)c1ccc2ccc(O)cc2n1", "anion": "[CH2-]C(=O)c1ccc2ccc(O)cc2n1", "electron_affinity_kcal_per_mol": 49.0}
{"radical": "CC(=O)c1ccc2ccc([O])cc2n1", "anion": "CC(=O)c1ccc2ccc([O-])cc2n1", "electron_affinity_kcal_per_mol": 66.8}